Bond lengths and angles (computed, gas phase, atoms numbered as in the SMILES, hydrogens last)

O=C(N[C@@H]1CCCc2cnoc21)[C@H]1CCCCOC1:

bond: length (Å)
O1=C2: 1.222
C2-N3: 1.358
N3-C4: 1.449
C4-C5: 1.534
C5-C6: 1.529
C6-C7: 1.533
C7-C8: 1.494
C8:C9: 1.422
C9:N10: 1.308
N10:O11: 1.399
O11:C12: 1.343
C2-C13: 1.514
C13-C14: 1.531
C14-C15: 1.528
C15-C16: 1.528
C16-C17: 1.526
C17-O18: 1.416
O18-C19: 1.413
C12-C4: 1.487
C19-C13: 1.529
C12:C8: 1.353

angle: value (degrees)
O1-C2-N3: 121.8
O1-C2-C13: 122.0
N3-C2-C13: 116.2
C2-N3-C4: 120.5
N3-C4-C5: 113.0
N3-C4-C12: 110.7
C5-C4-C12: 107.1
C4-C5-C6: 111.3
C5-C6-C7: 111.9
C6-C7-C8: 109.0
C7-C8-C9: 134.1
C7-C8-C12: 123.2
C9-C8-C12: 102.7
C8-C9-N10: 112.4

O=C(N[C@@H]1CCCc2ncnnc21)N[C@H]1SC[C@@H]1B(O)O:

bond: length (Å)
O1=C2: 1.221
C2-N3: 1.375
N3-C4: 1.458
C4-C5: 1.542
C5-C6: 1.525
C6-C7: 1.525
C7-C8: 1.494
C8:N9: 1.324
N9:C10: 1.338
C10:N11: 1.325
N11:N12: 1.333
N12:C13: 1.322
C2-N14: 1.376
N14-C15: 1.442
C15-S16: 1.826
S16-C17: 1.834
C17-C18: 1.551
C18-B19: 1.580
B19-O20: 1.362
B19-O21: 1.373
C13-C4: 1.518
C18-C15: 1.550
C13:C8: 1.407

angle: value (degrees)
O1-C2-N3: 122.0
O1-C2-N14: 121.9
N3-C2-N14: 116.1
C2-N3-C4: 117.6
N3-C4-C5: 114.9
N3-C4-C13: 110.1
C5-C4-C13: 113.2
C4-C5-C6: 115.1
C5-C6-C7: 110.7
C6-C7-C8: 110.3
C7-C8-N9: 119.9
C7-C8-C13: 120.5
N9-C8-C13: 119.5
C8-N9-C10: 115.6

O=C(N[C@@H]1CCCc2ncnnc21)N[C@H]1SC[C@H]1B(O)O:

bond: length (Å)
O1=C2: 1.230
C2-N3: 1.374
N3-C4: 1.465
C4-C5: 1.527
C5-C6: 1.521
C6-C7: 1.523
C7-C8: 1.498
C8:N9: 1.328
N9:C10: 1.334
C10:N11: 1.330
N11:N12: 1.330
N12:C13: 1.329
C2-N14: 1.360
N14-C15: 1.454
C15-S16: 1.824
S16-C17: 1.838
C17-C18: 1.542
C18-B19: 1.583
B19-O20: 1.353
B19-O21: 1.365
C13-C4: 1.510
C18-C15: 1.549
C13:C8: 1.404

angle: value (degrees)
O1-C2-N3: 122.4
O1-C2-N14: 121.8
N3-C2-N14: 115.8
C2-N3-C4: 117.7
N3-C4-C5: 111.7
N3-C4-C13: 107.2
C5-C4-C13: 111.5
C4-C5-C6: 111.4
C5-C6-C7: 109.8
C6-C7-C8: 111.3
C7-C8-N9: 118.8
C7-C8-C13: 121.8
N9-C8-C13: 119.4
C8-N9-C10: 115.5